Computed deprotonation enthalpies (isolated molecules, 298.15 K, machine-learned potential, ±0.02 eV)

**CSc1cccc(CCOC(C)=O)c1**

ion formed                  atom  deprotonation enthalpy (eV)
[CH2-]C(=O)OCCc1cccc(SC)c1  C     15.792

**CSc1cccc(CCS)c1**

ion formed          atom  deprotonation enthalpy (eV)
CSc1cccc(CC[S-])c1  S     15.069

**Cc1cccc(CCC#N)c1**

ion formed            atom  deprotonation enthalpy (eV)
Cc1cccc(C[CH-]C#N)c1  C     16.073